# Calculated conformers of O=C[C@@H]1C(=O)N[C@@H]1c1ccc(C(F)(F)F)cc1 (isolated molecules, atoms numbered as in the SMILES, hydrogens last, ±0.4 kJ/mol)

{"conformer": "1", "shape": "O1-C2-C3-C4 -131°; N6-C7-C8-C9 -7°; C10-C11-C12-F13 129°", "delta_e_kj_per_mol": 0.0}
{"conformer": "2", "shape": "O1-C2-C3-C4 -132°; N6-C7-C8-C9 -8°; C10-C11-C12-F13 166°", "delta_e_kj_per_mol": 0.1}
{"conformer": "3", "shape": "O1-C2-C3-C4 143°; N6-C7-C8-C9 -29°; C10-C11-C12-F13 67°", "delta_e_kj_per_mol": 2.1}
{"conformer": "4", "shape": "O1-C2-C3-C4 141°; N6-C7-C8-C9 -28°; C10-C11-C12-F13 22°", "delta_e_kj_per_mol": 2.3}
{"conformer": "5", "shape": "O1-C2-C3-C4 139°; N6-C7-C8-C9 -31°; C10-C11-C12-F13 129°", "delta_e_kj_per_mol": 2.3}